Computed bond dissociation enthalpies (isolated molecules, 298.15 K, ±2 kJ/mol):

CP(C)(=O)C=CC#N

bond	radicals formed	bond dissociation enthalpy (kJ/mol)
C-P	methyl radical, [CH3] + C[P](=O)C=CC#N	357.0
C-P	C[P](C)=O + [CH]=CC#N	406.9
C-H	[CH2]P(C)(=O)C=CC#N + hydrogen atom, [H]	431.3
C-H	CP(C)(=O)C=[C]C#N + hydrogen atom, [H]	442.8
C-H	CP(C)(=O)[C]=CC#N + hydrogen atom, [H]	456.2
C-C	[CH]=CP(C)(C)=O + [C]#N	543.8

CC(CC1CC1)C(F)(F)F

bond	radicals formed	bond dissociation enthalpy (kJ/mol)
C-C	C[CH]C(F)(F)F + [CH2]C1CC1	366.0
C-C	methyl radical, [CH3] + FC(F)(F)[CH]CC1CC1	381.5
C-H	CC([CH]C1CC1)C(F)(F)F + hydrogen atom, [H]	409.0
C-H	C[C](CC1CC1)C(F)(F)F + hydrogen atom, [H]	415.0
C-C	[CH2]C(C)C(F)(F)F + [CH]1CC1	415.4
C-C	C[CH]CC1CC1 + F[C](F)F	419.6
C-H	[CH2]C(CC1CC1)C(F)(F)F + hydrogen atom, [H]	429.4
C-H	CC(C[C]1CC1)C(F)(F)F + hydrogen atom, [H]	443.3
C-H	CC(CC1[CH]C1)C(F)(F)F + hydrogen atom, [H]	455.9
C-F	CC(CC1CC1)[C](F)F + fluorine atom, [F]	534.5

CC(=O)NC1NCCO1

bond	radicals formed	bond dissociation enthalpy (kJ/mol)
C-C	methyl radical, [CH3] + O=[C]NC1NCCO1	369.3
C-H	CC(=O)NC1N[CH]CO1 + hydrogen atom, [H]	388.4
C-H	CC(=O)N[C]1NCCO1 + hydrogen atom, [H]	390.2
C-N	CC([NH])=O + [CH]1NCCO1	397.8
C-H	CC(=O)NC1NC[CH]O1 + hydrogen atom, [H]	401.9
N-H	CC(=O)NC1[N]CCO1 + hydrogen atom, [H]	403.0
C-N	acetyl radical, C[C]=O + [NH]C1NCCO1	404.7
C-H	[CH2]C(=O)NC1NCCO1 + hydrogen atom, [H]	411.8
N-H	CC(=O)[N]C1NCCO1 + hydrogen atom, [H]	450.9

C1=CC=CC(C2CC2)C=C1

bond	radicals formed	bond dissociation enthalpy (kJ/mol)
C-C	[CH]1C=CC=CC=C1 + [CH]1CC1	306.1
C-H	C1=CC=C[C](C2CC2)C=C1 + hydrogen atom, [H]	306.8
C-H	C1=CC=CC([C]2CC2)C=C1 + hydrogen atom, [H]	446.9
C-H	[C]1=CC(C2CC2)C=CC=C1 + hydrogen atom, [H]	448.8
C-H	[C]1=CC=CC(C2CC2)C=C1 + hydrogen atom, [H]	452.1
C-H	[CH]1CC1C1C=CC=CC=C1 + hydrogen atom, [H]	456.7
C-H	[C]1=CC=CC=CC1C1CC1 + hydrogen atom, [H]	459.2

O=CC1CCCCCC1

bond	radicals formed	bond dissociation enthalpy (kJ/mol)
C-C	formyl radical, [CH]=O + [CH]1CCCCCC1	335.6
C-H	O=C[C]1CCCCCC1 + hydrogen atom, [H]	350.4
C-H	O=[C]C1CCCCCC1 + hydrogen atom, [H]	372.9
C-H	O=CC1CC[CH]CCC1 + hydrogen atom, [H]	402.1
C-H	O=CC1[CH]CCCCC1 + hydrogen atom, [H]	402.4
C-H	O=CC1C[CH]CCCC1 + hydrogen atom, [H]	402.6

O=C(NC1CC2CCCC2C1)c1cccc(F)c1

bond	radicals formed	bond dissociation enthalpy (kJ/mol)
C-H	O=C(N[C]1CC2CCCC2C1)c1cccc(F)c1 + hydrogen atom, [H]	391.9
C-N	[NH]C(=O)c1cccc(F)c1 + [CH]1CC2CCCC2C1	400.9
C-N	O=[C]c1cccc(F)c1 + [NH]C1CC2CCCC2C1	407.0
C-H	O=C(NC1C[C]2CCCC2C1)c1cccc(F)c1 + hydrogen atom, [H]	407.8
C-H	O=C(NC1CC2[CH]CCC2C1)c1cccc(F)c1 + hydrogen atom, [H]	409.6
C-H	O=C(NC1[CH]C2CCCC2C1)c1cccc(F)c1 + hydrogen atom, [H]	413.4
C-H	O=C(NC1CC2C[CH]CC2C1)c1cccc(F)c1 + hydrogen atom, [H]	414.7
C-C	O=[C]NC1CC2CCCC2C1 + Fc1c[c]ccc1	421.8
N-H	O=C([N]C1CC2CCCC2C1)c1cccc(F)c1 + hydrogen atom, [H]	439.3
C-H	O=C(NC1CC2CCCC2C1)c1[c]ccc(F)c1 + hydrogen atom, [H]	467.5
C-H	O=C(NC1CC2CCCC2C1)c1c[c]cc(F)c1 + hydrogen atom, [H]	472.8
C-H	O=C(NC1CC2CCCC2C1)c1[c]c(F)ccc1 + hydrogen atom, [H]	474.2
C-H	O=C(NC1CC2CCCC2C1)c1cc[c]c(F)c1 + hydrogen atom, [H]	482.6
C-F	O=C(NC1CC2CCCC2C1)c1c[c]ccc1 + fluorine atom, [F]	528.4

O=Cc1nccc(Cc2ccccc2)n1

bond	radicals formed	bond dissociation enthalpy (kJ/mol)
C-H	O=Cc1nccc([CH]c2ccccc2)n1 + hydrogen atom, [H]	354.0
C-C	O=Cc1n[c]ccn1 + benzyl radical, [CH2]c1ccccc1	369.6
C-C	formyl radical, [CH]=O + [c]1nccc(Cc2ccccc2)n1	382.9
C-H	O=[C]c1nccc(Cc2ccccc2)n1 + hydrogen atom, [H]	383.6
C-C	[CH2]c1ccnc(C=O)n1 + phenyl radical, [c]1ccccc1	390.7
C-H	O=Cc1n[c]cc(Cc2ccccc2)n1 + hydrogen atom, [H]	447.6
C-H	O=Cc1nccc(Cc2[c]cccc2)n1 + hydrogen atom, [H]	470.7
C-H	O=Cc1nccc(Cc2c[c]ccc2)n1 + hydrogen atom, [H]	471.4
C-H	O=Cc1nccc(Cc2cc[c]cc2)n1 + hydrogen atom, [H]	472.7
C-H	O=Cc1nc[c]c(Cc2ccccc2)n1 + hydrogen atom, [H]	478.8

C=CCC1NC1c1ccccc1

bond	radicals formed	bond dissociation enthalpy (kJ/mol)
C-C	allyl radical, [CH2]C=C + [CH]1NC1c1ccccc1	345.1
C-H	C=C[CH]C1NC1c1ccccc1 + hydrogen atom, [H]	351.2
N-H	C=CCC1[N]C1c1ccccc1 + hydrogen atom, [H]	400.8
C-H	C=CCC1N[C]1c1ccccc1 + hydrogen atom, [H]	404.1
C-C	vinyl radical, [CH]=C + [CH2]C1NC1c1ccccc1	406.2
C-H	C=CC[C]1NC1c1ccccc1 + hydrogen atom, [H]	432.8
C-H	C=[C]CC1NC1c1ccccc1 + hydrogen atom, [H]	450.8
C-C	C=CCC1[CH]N1 + phenyl radical, [c]1ccccc1	461.0
C-H	[CH]=CCC1NC1c1ccccc1 + hydrogen atom, [H]	464.9
C-H	C=CCC1NC1c1c[c]ccc1 + hydrogen atom, [H]	470.3
C-H	C=CCC1NC1c1[c]cccc1 + hydrogen atom, [H]	471.9
C-H	C=CCC1NC1c1cc[c]cc1 + hydrogen atom, [H]	472.2